Computed geometry (gas phase, Å, at the energy minimum)

31
C11H13NO5S
C 1.468 -0.421 4.937
H -2.740 2.199 -1.293
H 0.885 -1.287 5.238
H 0.140 1.667 2.063
C 0.676 -0.309 1.363
C -0.203 1.404 -0.038
C -2.549 2.821 -0.422
H 2.520 -0.694 4.897
H 0.793 -2.366 -4.924
H 0.963 -2.461 -1.881
H -2.969 3.815 -0.564
H -0.845 -2.984 -4.731
C -0.141 0.578 -1.156
C 1.140 -0.849 2.671
O -0.309 3.555 -1.496
C 0.732 -1.160 0.266
C 0.062 -2.717 -4.197
H -2.937 2.367 0.485
C -0.255 -1.583 -3.255
C 0.321 -0.728 -0.994
N 0.425 -1.632 -2.061
O 1.031 0.048 3.656
H -0.434 0.941 -2.127
O -1.026 -0.692 -3.546
H 1.310 0.407 5.617
O -0.572 3.766 0.971
H 1.101 -2.166 0.416
H 0.464 -3.593 -3.693
S -0.807 3.055 -0.250
C 0.193 0.990 1.224
O 1.565 -1.968 2.825

Structure: COC(=O)c1cc(NC(C)=O)cc(S(C)(=O)=O)c1